**Computed reaction thermochemistry (gas phase, 298.15 K, machine-learned potential, ±3 kJ/mol)**

reaction	type	ΔH (kJ/mol)	ΔG (kJ/mol)
NC(=O)C1CCC(=O)C(Br)C1 + N → NC(=O)C1CCC(=O)C(N)C1 + Br	exchange of bromine for amino	12	12
NC(=O)C1CCC(=O)C(Br)C1 + C#N → N#CC1(O)CCC(C(N)=O)CC1Br	addition of hydrogen cyanide to the carbonyl group	-60	-10
O=C(O)c1cc2ccc(F)cc2o1 + O[N+](=O)[O-] → O=C(O)c1cc2c([N+](=O)[O-])cc(F)cc2o1 + O	nitration of the aromatic ring with nitric acid	-116	-110
O=C(O)c1cc2ccc(F)cc2o1 + ClCl → O=C(O)c1oc2cc(F)ccc2c1Cl + Cl	chlorination of the aromatic ring	-104	-102
CC(=O)NC1CC(O)CCC1=O → CC(=O)NC1CC=CCC1=O + O	loss of water	46	-4
CC(=O)NC1CC(O)CCC1=O + [H][H] → CC(=O)NC1CC(O)CCC1O	hydrogenation of the C=O bond	-58	-20
CN(C)c1cccc(C(=O)NC[N+](=O)[O-])c1 + O[N+](=O)[O-] → CN(C)c1ccc([N+](=O)[O-])c(C(=O)NC[N+](=O)[O-])c1 + O	nitration of the aromatic ring with nitric acid	-114	-109
CN(C)c1cccc(C(=O)NC[N+](=O)[O-])c1 + O[N+](=O)[O-] → CN(C)c1cc(C(=O)NC[N+](=O)[O-])cc([N+](=O)[O-])c1 + O	nitration of the aromatic ring with nitric acid	-128	-122
ON=Cc1c[nH]nn1 + C → C=NO + Cc1c[nH]nn1	exchange of groups with methane	35	24
ON=Cc1c[nH]nn1 + [H][H] → ONCc1c[nH]nn1	hydrogenation of the C=N bond	-49	-15